Calculated positions (Å), relaxed molecules. Atoms in the order of the SMILES, hydrogens last

atom x y z
C1 2.85 0.36 0.39
S2 2.15 -1.29 0.38
O3 2.72 -2.01 -0.78
C4 0.53 -0.78 -0.14
C5 -0.14 -1.10 -1.27
C6 -1.43 -0.48 -1.13
C7 -1.44 0.15 0.08
Si8 -2.74 1.15 0.96
O9 -0.22 -0.04 0.70
H10 2.80 0.76 -0.62
H11 3.88 0.27 0.72
H12 2.29 0.98 1.09
H13 0.24 -1.69 -2.09
H14 -2.24 -0.50 -1.83
H15 -2.25 2.51 1.21
H16 -3.91 1.19 0.07
H17 -3.09 0.52 2.24

SMILES: C[S@](=O)c1ccc([SiH3])o1


atom x y z
C1 1.39 -1.49 -3.79
C2 0.94 -0.74 -2.63
C3 0.56 -0.12 -1.66
C4 0.13 0.64 -0.54
C5 -0.66 0.15 0.42
C6 -1.11 0.97 1.60
O7 -0.69 2.30 1.53
C8 -0.60 0.35 2.88
O9 0.14 0.92 3.64
O10 -1.07 -0.89 3.08
H11 1.05 -1.03 -4.71
H12 2.48 -1.53 -3.82
H13 1.02 -2.51 -3.76
H14 0.46 1.67 -0.47
H15 -1.02 -0.87 0.38
H16 -2.21 0.94 1.65
H17 -0.10 2.44 2.29
H18 -0.69 -1.21 3.91

SMILES: CC#C/C=C/[C@H](O)C(=O)O


atom x y z
C1 3.51 0.36 0.18
Si2 1.73 0.04 -0.29
C3 0.81 1.66 -0.31
C4 1.63 -0.81 -1.95
C5 0.97 -1.12 1.02
Cl6 2.14 -2.47 1.31
C7 -0.38 -1.74 0.69
C8 -1.46 -0.71 0.50
C9 -1.83 0.13 1.55
C10 -2.79 1.12 1.38
C11 -3.39 1.25 0.14
F12 -4.32 2.20 -0.04
C13 -3.06 0.43 -0.93
C14 -2.09 -0.55 -0.73
H15 3.95 1.10 -0.50
H16 4.11 -0.54 0.13
H17 3.58 0.76 1.19
H18 1.34 2.37 -0.96
H19 -0.21 1.56 -0.68
H20 0.77 2.10 0.69
H21 2.14 -0.22 -2.71
H22 0.60 -0.94 -2.27
H23 2.10 -1.79 -1.92
H24 0.91 -0.59 1.97
H25 -0.29 -2.35 -0.21
H26 -0.66 -2.42 1.50
H27 -1.37 0.02 2.52
H28 -3.09 1.78 2.19
H29 -3.55 0.56 -1.88
H30 -1.82 -1.20 -1.55

SMILES: C[Si](C)(C)[C@H](Cl)Cc1ccc(F)cc1


atom x y z
C1 0.90 0.61 2.25
C2 0.16 0.65 0.94
O3 -0.98 1.11 0.86
N4 0.80 0.14 -0.13
C5 0.20 0.08 -1.45
C6 -1.00 -0.86 -1.59
O7 -2.16 -0.39 -1.05
Br8 -0.47 -2.64 -0.82
H9 1.95 0.37 2.13
H10 0.43 -0.14 2.88
H11 0.79 1.57 2.74
H12 1.64 -0.39 0.03
H13 0.97 -0.24 -2.14
H14 -0.14 1.07 -1.73
H15 -1.16 -1.11 -2.63
H16 -1.93 0.18 -0.29

SMILES: CC(=O)NC[C@H](O)Br